## Computed conformers (gas phase, atoms numbered as in the SMILES, hydrogens last, from a machine-learned potential, ±0.1 kcal/mol)

### S/C=C/C=C\c1ccco1

conformer,shape,ΔE (kcal/mol)
1,H11-S1-C2-C3 0°; C2-C3-C4-C5 -180°; C4-C5-C6-C7 179°,0.00
2,H11-S1-C2-C3 -178°; C2-C3-C4-C5 180°; C4-C5-C6-C7 -180°,0.41
3,H11-S1-C2-C3 -2°; C2-C3-C4-C5 174°; C4-C5-C6-C7 -25°,1.25
4,H11-S1-C2-C3 -176°; C2-C3-C4-C5 -175°; C4-C5-C6-C7 24°,1.55
5,H11-S1-C2-C3 -1°; C2-C3-C4-C5 -38°; C4-C5-C6-C7 177°,5.30

### S/C=C\C=C/c1ccco1

conformer,shape,ΔE (kcal/mol)
1,H11-S1-C2-C3 180°; C2-C3-C4-C5 -180°; C4-C5-C6-C7 180°,0.00
2,H11-S1-C2-C3 -13°; C2-C3-C4-C5 174°; C4-C5-C6-C7 179°,0.67
3,H11-S1-C2-C3 -165°; C2-C3-C4-C5 -168°; C4-C5-C6-C7 22°,0.82
4,H11-S1-C2-C3 15°; C2-C3-C4-C5 -164°; C4-C5-C6-C7 21°,1.18

### S/C=C\C=C\c1ccco1

conformer,shape,ΔE (kcal/mol)
1,H11-S1-C2-C3 180°; C2-C3-C4-C5 -180°; C4-C5-C6-C7 180°,0.00
2,H11-S1-C2-C3 3°; C2-C3-C4-C5 -178°; C4-C5-C6-C7 -178°,0.33
3,H11-S1-C2-C3 -179°; C2-C3-C4-C5 180°; C4-C5-C6-C7 1°,1.13
4,H11-S1-C2-C3 9°; C2-C3-C4-C5 -177°; C4-C5-C6-C7 4°,1.77
5,H11-S1-C2-C3 171°; C2-C3-C4-C5 19°; C4-C5-C6-C7 -179°,2.53

### [SiH3]/C=C/C=C/Br

conformer,shape,ΔE (kcal/mol)
1,C2-C3-C4-C5 -180°,0.00
2,C2-C3-C4-C5 -180°,1.47
3,C2-C3-C4-C5 33°,2.98

### [SiH3]/C=C/C=C\Br

conformer,shape,ΔE (kcal/mol)
1,C2-C3-C4-C5 -180°,0.00
2,C2-C3-C4-C5 34°,3.93

### [SiH3]/C=C\C=C/Br

conformer,shape,ΔE (kcal/mol)
1,C2-C3-C4-C5 -179°,0.00
2,C2-C3-C4-C5 55°,3.35